Conformers, calculated (isolated molecules, atoms numbered as in the SMILES, hydrogens last, machine-learned potential, ±0.1 kcal/mol):

COC(=O)/C=C/[C@@H]1C[C@H]1C=O:

conformer  shape                                                                    ΔE (kcal/mol)
1          C1-O2-C3-O4 0°; O2-C3-C5-C6 -180°; C5-C6-C7-C8 -149°; C8-C9-C10-O11 28°  0.00
2          C1-O2-C3-O4 0°; O2-C3-C5-C6 180°; C5-C6-C7-C8 -13°; C8-C9-C10-O11 31°    1.52
3          C1-O2-C3-O4 0°; O2-C3-C5-C6 0°; C5-C6-C7-C8 -15°; C8-C9-C10-O11 33°      2.12
4          C1-O2-C3-O4 0°; O2-C3-C5-C6 1°; C5-C6-C7-C8 81°; C8-C9-C10-O11 33°       2.52
5          C1-O2-C3-O4 0°; O2-C3-C5-C6 -1°; C5-C6-C7-C8 144°; C8-C9-C10-O11 33°     4.34

COC(=O)/C=C\[C@@H]1C[C@@H]1C=O:

conformer  shape                                                                     ΔE (kcal/mol)
1          C1-O2-C3-O4 0°; O2-C3-C5-C6 180°; C5-C6-C7-C8 -149°; C8-C9-C10-O11 -18°   0.00
2          C1-O2-C3-O4 -1°; O2-C3-C5-C6 179°; C5-C6-C7-C8 -155°; C8-C9-C10-O11 150°  1.55
3          C1-O2-C3-O4 0°; O2-C3-C5-C6 1°; C5-C6-C7-C8 -148°; C8-C9-C10-O11 -18°     2.13
4          C1-O2-C3-O4 0°; O2-C3-C5-C6 -3°; C5-C6-C7-C8 -160°; C8-C9-C10-O11 150°    3.46